Geometry (calculated, isolated molecules, Å, at the energy minimum):

**CCOC[C@H]1C[C@@H]2CCN[C@H](CC)[C@@H]2C[C@H](B(O)OCO)[C@@H]1N, C16H33BN2O4**

56
CCOC[C@H]1C[C@@H]2CCN[C@H](CC)[C@@H]2C[C@H](B(O)OCO)[C@@H]1N C16H33BN2O4
H 2.572 0.761 -0.802
H -0.940 -2.629 2.953
O 0.114 -1.770 -5.476
H 2.651 2.378 -0.783
C 0.726 1.647 -0.895
H -1.075 0.770 -1.602
H -1.657 1.455 0.448
C -0.008 0.532 -1.645
C 1.003 4.412 4.497
H -1.860 -3.124 -1.655
O 0.768 3.154 2.500
O 1.465 0.963 -3.746
C -0.317 -0.448 -5.332
H -1.237 -0.270 -5.889
C -1.190 -3.599 -0.934
H -1.041 -5.528 0.072
N 0.041 -3.106 1.125
H 1.494 3.607 0.631
H 0.369 2.594 -1.316
H -0.265 3.700 0.798
H -1.884 -0.610 1.775
H -2.035 -2.815 0.858
C 0.837 4.474 2.998
C 0.482 1.687 0.629
H 1.153 -0.777 1.773
H -0.209 -3.669 -1.406
C 0.005 -2.438 2.420
H 0.165 -1.618 -1.804
H 1.065 5.417 4.911
C 0.158 -0.870 -1.010
H -1.786 -5.602 -1.512
H 0.156 3.901 4.950
H 0.023 -4.108 1.258
C -0.976 -1.208 -0.040
C -1.705 -4.996 -0.611
H 1.291 1.130 1.107
H -0.604 -2.342 -5.196
O -0.603 -0.155 -3.983
H 1.127 -0.965 -0.512
C -1.089 -2.703 0.294
H 0.488 0.178 -5.704
B 0.335 0.465 -3.195
H -2.691 -4.949 -0.148
H 0.819 -2.821 3.035
H 2.008 1.329 -3.017
H -0.076 5.018 2.729
H 1.912 3.872 4.755
C 0.163 -0.944 2.201
H -1.052 1.550 2.090
N 2.170 1.598 -1.212
H 0.127 -0.411 3.154
H -1.910 -0.945 -0.553
C 0.623 3.126 1.099
H 1.682 4.999 2.535
C -0.929 -0.410 1.272
C -0.854 1.114 1.109

Rotational constants (GHz): 0.288, 0.162, 0.111

**CCOC[C@H]1CC[C@H](NC(C)=O)C[C@@H](Oc2ccc(O)cn2)C1, C17H26N2O4**

49
CCOC[C@H]1CC[C@H](NC(C)=O)C[C@@H](Oc2ccc(O)cn2)C1 C17H26N2O4
C 1.318 0.117 0.918
O 1.194 6.635 1.785
H 0.772 -0.893 -1.511
C -2.666 -1.156 -4.312
H 0.739 6.582 2.628
O -2.268 -0.664 -3.046
O 1.020 1.831 -0.742
H 2.214 6.146 -0.539
C -1.100 -2.116 0.164
C -0.457 -1.666 1.473
H 1.281 0.752 1.807
C 1.030 -1.328 1.313
H -3.990 -2.770 -3.711
C 0.543 4.305 1.730
O 1.781 -3.838 2.228
H -1.896 -1.831 -4.702
C -0.050 -0.226 -1.234
H -4.317 -2.104 -5.306
H 2.332 0.178 0.515
H 2.180 -3.465 4.937
N 0.498 3.106 1.120
C -1.303 -1.034 -0.894
H -0.276 0.390 -2.104
H -0.481 -2.918 -0.252
C -4.016 -1.849 -4.290
H -2.706 -0.283 -4.961
C 2.092 -2.869 2.901
C 1.054 3.001 -0.068
H 3.196 -2.055 4.595
H -2.072 -2.561 0.386
H 0.072 4.364 2.705
N 1.776 -1.603 2.531
H -0.527 -2.492 2.180
H -1.103 -2.312 -2.620
C 1.695 4.068 -0.718
H -2.060 -0.331 -0.531
H -2.714 -2.319 -1.881
C 1.144 5.414 1.174
C -1.868 -1.677 -2.149
C 1.738 5.288 -0.085
H 2.131 3.913 -1.693
H -4.769 -1.190 -3.861
H 3.684 -3.674 4.051
C 0.367 0.712 -0.113
H -0.526 1.093 0.385
H -0.995 -0.818 1.907
H 1.433 -2.007 0.559
C 2.841 -3.006 4.205
H 2.037 -0.838 3.126

Rotational constants (GHz): 0.211, 0.154, 0.095

**CCOCC1CCCCC1, C9H18O**

28
CCOCC1CCCCC1 C9H18O
C -0.681 -1.694 -2.712
H -1.431 -3.417 -3.750
C -1.477 -2.974 -2.756
H -1.217 0.672 0.369
H 0.818 -0.626 3.255
H 2.115 1.334 2.484
H -0.685 0.185 2.855
H 0.073 2.625 -0.423
O -0.767 -1.160 -1.408
C 0.452 2.443 1.698
H -2.519 -2.780 -2.510
C 0.444 -0.439 1.137
H 0.956 1.828 3.707
H 0.370 -1.879 -2.967
H 1.579 1.812 -0.021
H -1.071 -0.967 -3.436
H 1.495 -0.607 0.871
H 1.014 -0.127 -1.532
C 1.045 1.448 2.688
H 0.964 3.404 1.770
H -0.596 2.623 1.956
H -0.434 0.791 -1.983
H -0.064 -1.399 1.049
C -0.043 0.043 -1.280
C -0.152 0.551 0.141
H -1.081 -3.689 -2.037
C 0.366 0.088 2.565
C 0.527 1.913 0.270

Rotational constants (GHz): 3.402, 0.563, 0.506

**CCOC[C@H]1CCCN1CC, C9H19NO**

30
CCOC[C@H]1CCCN1CC C9H19NO
H -1.880 1.617 1.693
C 0.373 -1.058 -1.959
H -2.299 3.144 0.904
H -1.517 -2.153 -2.218
H -0.856 -2.186 -0.577
O 1.949 -0.731 0.470
C 1.626 -1.730 2.590
C -0.988 1.885 -0.250
H 0.438 -0.141 1.743
H -2.080 0.221 -1.998
H 1.181 -1.742 -1.714
C -2.123 2.082 0.738
C -1.706 -0.290 -1.093
H 0.628 1.102 -2.008
H 2.682 0.331 -1.087
H 0.360 -0.917 -3.039
H 1.297 -1.565 3.615
H -2.548 -0.449 -0.421
H -1.243 2.357 -1.214
C 1.480 -0.464 1.782
N -0.657 0.486 -0.444
C 1.822 0.363 -0.414
H 2.076 0.345 2.221
H 2.665 -2.054 2.606
H -0.097 2.393 0.124
H 1.871 1.307 0.140
C -0.984 -1.571 -1.468
H 1.024 -2.527 2.156
C 0.555 0.301 -1.253
H -3.051 1.645 0.373

Rotational constants (GHz): 1.273, 0.811, 0.663